Electron affinities of radicals, calculated (isolated molecules, 298.15 K, ±0.5 kcal/mol):

| radical | anion | electron affinity (kcal/mol) |
| --- | --- | --- |
| [O]Cc1ccc(C2CO2)o1 | [O-]Cc1ccc(C2CO2)o1 | 52.0 |